**Calculated bonds broken and formed (isolated molecules, 298.15 K, bond dissociation enthalpies in kJ/mol, from a machine-learned potential, ±2 kJ/mol)**

C#CC(C)NC(=O)c1ccccc1 + ClCl → CC(Cl)NC(=O)c1ccccc1 + C#CCl
Broken: C-C in C#CC(C)NC(=O)c1ccccc1 486.2, Cl-Cl in ClCl 242.0
Formed: C-Cl in CC(Cl)NC(=O)c1ccccc1 330.2, C-Cl in C#CCl 458.6
ΔH = 728.2 - 788.8 = -60.6 kJ/mol

O=Cc1cccc(OCO)c1 + CCl → COCO + O=Cc1cccc(Cl)c1
Broken: O-C in O=Cc1cccc(OCO)c1 419.6, C-Cl in CCl 349.7
Formed: O-C in COCO 346.4, C-Cl in O=Cc1cccc(Cl)c1 403.3
ΔH = 769.3 - 749.7 = 19.6 kJ/mol